**Isomers, computed (isolated molecules, 298.15 K)**

C12H13F2NO (±0.03 eV)

isomer	ΔH relative to the lowest isomer listed (eV)
C=C[C@@H](OC/C=C/C(F)F)c1ccncc1	0.481
C=C[C@@H](O/C=C\c1ccc(N)cc1)C(F)F	0.000
C=C[C@@H](O/C=C/C(F)F)c1ccc(N)cc1	0.031
C=C[C@@H](N/C=C/C(F)F)Oc1ccccc1	0.154

C11H10O5 (±0.011 eV)

isomer	ΔH relative to the lowest isomer listed (eV)
O=C(/C=C(\O)C(=O)O)COc1ccccc1	0.000
O=C(/C=C(/O)C(=O)O)COc1ccccc1	0.035

C14H10N4OS (±0.04 eV)

isomer	ΔH relative to the lowest isomer listed (eV)
C(#Cn1ccnc1CSc1ccccn1)c1cnco1	0.950
C#Cc1nc(O)ncc1NCc1csc2ccncc12	0.000